Conformers, calculated (gas phase, atoms numbered as in the SMILES, hydrogens last, ±0.1 kcal/mol)

C=C[C@H](Cl)C[C@H](C=C)c1ccc(C(F)(F)F)cc1

conformer,shape,ΔE (kcal/mol)
1,C1-C2-C3-Cl4 -119°; C2-C3-C5-C6 -178°; C3-C5-C6-C7 -180°; C5-C6-C7-C8 -2°; C5-C6-C9-C10 -105°,0.00
2,C1-C2-C3-Cl4 3°; C2-C3-C5-C6 -174°; C3-C5-C6-C7 -179°; C5-C6-C7-C8 -2°; C5-C6-C9-C10 -105°,0.77
3,C1-C2-C3-Cl4 -118°; C2-C3-C5-C6 -66°; C3-C5-C6-C7 -66°; C5-C6-C7-C8 119°; C5-C6-C9-C10 52°,1.14
4,C1-C2-C3-Cl4 -114°; C2-C3-C5-C6 -70°; C3-C5-C6-C7 -163°; C5-C6-C7-C8 -128°; C5-C6-C9-C10 51°,2.44
5,C1-C2-C3-Cl4 -114°; C2-C3-C5-C6 -69°; C3-C5-C6-C7 -167°; C5-C6-C7-C8 117°; C5-C6-C9-C10 53°,2.69

CS[C@@H]1C=C[C@H](OC(F)(F)F)C=C1

conformer,shape,ΔE (kcal/mol)
1,C1-S2-C3-C4 63°; C5-C6-O7-C8 119°; C6-O7-C8-F9 -60°,0.00
2,C1-S2-C3-C4 62°; C5-C6-O7-C8 -67°; C6-O7-C8-F9 -62°,2.06
3,C1-S2-C3-C4 -76°; C5-C6-O7-C8 126°; C6-O7-C8-F9 58°,3.15
4,C1-S2-C3-C4 -76°; C5-C6-O7-C8 -78°; C6-O7-C8-F9 167°,5.10

Cc1cc(NO)c(S(N)(=O)=O)c(N)c1F

conformer,shape,ΔE (kcal/mol)
1,C3-C4-N5-O6 13°; C4-N5-O6-H21 -119°; C4-C7-S8-N9 -67°; C7-S8-N9-H22 59°; C7-C12-N13-H24 17°; hydrogen bond N5-H···O10 2.04 Å; hydrogen bond N13-H···O11 1.93 Å,0.00
2,C3-C4-N5-O6 30°; C4-N5-O6-H21 -124°; C4-C7-S8-N9 -109°; C7-S8-N9-H22 -59°; C7-C12-N13-H24 43°; hydrogen bond N5-H···O11 1.94 Å; hydrogen bond N13-H···O10 2.02 Å,0.74
3,C3-C4-N5-O6 13°; C4-N5-O6-H21 -118°; C4-C7-S8-N9 -74°; C7-S8-N9-H22 -147°; C7-C12-N13-H24 165°; hydrogen bond N5-H···O11 2.02 Å; hydrogen bond N13-H···O10 1.93 Å,2.10
4,C3-C4-N5-O6 -90°; C4-N5-O6-H21 -91°; C4-C7-S8-N9 63°; C7-S8-N9-H22 -80°; C7-C12-N13-H24 -168°; hydrogen bond O6-H···O10 1.92 Å; hydrogen bond N13-H···O11 1.95 Å,2.19
5,C3-C4-N5-O6 20°; C4-N5-O6-H21 -121°; C4-C7-S8-N9 55°; C7-S8-N9-H22 83°; C7-C12-N13-H24 168°; hydrogen bond N13-H···O11 1.89 Å,4.56